## Calculated bond lengths and angles (isolated molecules, atoms numbered as in the SMILES, hydrogens last)

### C[S@@](=O)c1nccc(F)n1

bond: length (Å)
- C1-S2: 1.802
- S2=O3: 1.470
- S2-C4: 1.817
- C4:N5: 1.315
- N5:C6: 1.343
- C6:C7: 1.381
- C7:C8: 1.390
- C8-F9: 1.323
- C8:N10: 1.306
- N10:C4: 1.339

angle: value (degrees)
- C1-S2-O3: 107.5
- C1-S2-C4: 94.1
- O3-S2-C4: 108.7
- S2-C4-N5: 117.4
- S2-C4-N10: 114.3
- N5-C4-N10: 128.1
- C4-N5-C6: 115.1
- N5-C6-C7: 122.7
- C6-C7-C8: 115.1
- C7-C8-F9: 119.1
- C7-C8-N10: 124.4
- F9-C8-N10: 116.6
- C8-N10-C4: 114.6

### O=C(O[C@@H]1C[C@@H]2CNCCC[C@@H]2CN1)[C@@]12CCCC[C@H]1NCNC2

bond: length (Å)
- O1=C2: 1.209
- C2-O3: 1.346
- O3-C4: 1.439
- C4-C5: 1.510
- C5-C6: 1.527
- C6-C7: 1.531
- C7-N8: 1.457
- N8-C9: 1.457
- C9-C10: 1.529
- C10-C11: 1.530
- C11-C12: 1.533
- C12-C13: 1.524
- C13-N14: 1.464
- C2-C15: 1.517
- C15-C16: 1.538
- C16-C17: 1.541
- C17-C18: 1.525
- C18-C19: 1.533
- C19-C20: 1.530
- C20-N21: 1.456
- N21-C22: 1.455
- C22-N23: 1.457
- N23-C24: 1.450
- N14-C4: 1.445
- C20-C15: 1.546
- C12-C6: 1.535
- C24-C15: 1.552

angle: value (degrees)
- O1-C2-O3: 122.4
- O1-C2-C15: 124.5
- O3-C2-C15: 113.0
- C2-O3-C4: 116.2
- O3-C4-C5: 106.0
- O3-C4-N14: 108.8
- C5-C4-N14: 110.5
- C4-C5-C6: 112.1
- C5-C6-C7: 110.1
- C5-C6-C12: 110.8
- C7-C6-C12: 114.0
- C6-C7-N8: 111.9
- C7-N8-C9: 116.0
- N8-C9-C10: 112.7

### O=C(O[C@@H]1C[C@H]2CNCCC[C@H]2CN1)[C@@]12CCCC[C@H]1NCNC2

bond: length (Å)
- O1=C2: 1.211
- C2-O3: 1.342
- O3-C4: 1.461
- C4-C5: 1.512
- C5-C6: 1.538
- C6-C7: 1.531
- C7-N8: 1.455
- N8-C9: 1.457
- C9-C10: 1.527
- C10-C11: 1.529
- C11-C12: 1.532
- C12-C13: 1.526
- C13-N14: 1.458
- C2-C15: 1.520
- C15-C16: 1.530
- C16-C17: 1.526
- C17-C18: 1.527
- C18-C19: 1.527
- C19-C20: 1.521
- C20-N21: 1.456
- N21-C22: 1.454
- C22-N23: 1.461
- N23-C24: 1.454
- N14-C4: 1.429
- C20-C15: 1.545
- C12-C6: 1.543
- C24-C15: 1.544

angle: value (degrees)
- O1-C2-O3: 122.8
- O1-C2-C15: 125.8
- O3-C2-C15: 111.2
- C2-O3-C4: 115.3
- O3-C4-C5: 105.4
- O3-C4-N14: 109.8
- C5-C4-N14: 113.1
- C4-C5-C6: 113.9
- C5-C6-C7: 107.6
- C5-C6-C12: 110.4
- C7-C6-C12: 115.7
- C6-C7-N8: 112.5
- C7-N8-C9: 114.6
- N8-C9-C10: 111.5

### C/C(C#N)=C/C#N

bond: length (Å)
- C1-C2: 1.497
- C2-C3: 1.435
- C3#N4: 1.158
- C2=C5: 1.344
- C5-C6: 1.426
- C6#N7: 1.158

angle: value (degrees)
- C1-C2-C3: 116.5
- C1-C2-C5: 123.2
- C3-C2-C5: 120.3
- C2-C3-N4: 177.0
- C2-C5-C6: 123.4
- C5-C6-N7: 178.1